# Conformers of CP(C)[C@@H]1C(=O)NC(=O)[C@@H]1N (computed, isolated molecules, atoms numbered as in the SMILES, hydrogens last, from a machine-learned potential, ±0.1 kcal/mol)

conformer: shape | relative energy (kcal/mol)
1: C1-P2-C4-C5 -60°; C8-C10-N11-H21 49° | 0.00
2: C1-P2-C4-C5 -158°; C8-C10-N11-H21 62° | 0.88
3: C1-P2-C4-C5 -67°; C8-C10-N11-H21 -76° | 1.19
4: C1-P2-C4-C5 -70°; C8-C10-N11-H21 -173° | 4.06
5: C1-P2-C4-C5 -156°; C8-C10-N11-H21 173° | 4.54